**Proton affinities (computed, gas phase, 298.15 K, ±0.5 kcal/mol)**

**O=CC1CC2SCOC12**

ion formed          atom  proton affinity (kcal/mol)
[OH+]=CC1CC2SCOC12  O     201.1
O=CC1CC2[SH+]COC12  S     195.0

**O=CC1CCC(Cl)N1**

ion formed           atom  proton affinity (kcal/mol)
O=CC1CCC(Cl)[NH2+]1  N     214.6
[OH+]=CC1CCC(Cl)N1   O     195.7

**O=CC1CCCCOC1**

ion formed        atom  proton affinity (kcal/mol)
O=CC1CCCC[OH+]C1  O     205.3

**O=CC1CCCCS1**

ion formed       atom  proton affinity (kcal/mol)
O=CC1CCCC[SH+]1  S     199.5

**O=CC1CCCS1**

ion formed      atom  proton affinity (kcal/mol)
O=CC1CCC[SH+]1  S     201.6
[OH+]=CC1CCCS1  O     197.0

**O=CC1CCCSCC1**

ion formed        atom  proton affinity (kcal/mol)
O=CC1CCC[SH+]CC1  S     201.6
[OH+]=CC1CCCSCC1  O     193.2

**O=CC1CCNCNC1**

ion formed         atom  proton affinity (kcal/mol)
O=CC1CCNC[NH2+]C1  N     232.3
O=CC1CC[NH2+]CNC1  N     227.5

**O=CC1CCS1**

ion formed     atom  proton affinity (kcal/mol)
O=CC1CC[SH+]1  S     195.8
[OH+]=CC1CCS1  O     193.3